**Bond strengths of CN(C)C(C#N)NC(=O)c1ccccc1 (computed, isolated molecules, 298.15 K, from a machine-learned potential, ±0.03 eV)**

bond: radicals formed, bond dissociation enthalpy (eV)
C-N: C[N]C + N#C[CH]NC(=O)c1ccccc1, 2.885
C-N: CN(C)[CH]C#N + [NH]C(=O)c1ccccc1, 3.318
C-N: [CH3] + C[N]C(C#N)NC(=O)c1ccccc1, 3.544
C-H: CN(C)[C](C#N)NC(=O)c1ccccc1 + [H], 3.674
C-H: [CH2]N(C)C(C#N)NC(=O)c1ccccc1 + [H], 4.057
C-N: CN(C)C([NH])C#N + O=[C]c1ccccc1, 4.209
C-C: CN(C)C(C#N)N[C]=O + [c]1ccccc1, 4.424
N-H: CN(C)C(C#N)[N]C(=O)c1ccccc1 + [H], 4.661
C-C: CN(C)[CH]NC(=O)c1ccccc1 + [C]#N, 4.733
C-H: CN(C)C(C#N)NC(=O)c1[c]cccc1 + [H], 4.803
C-H: CN(C)C(C#N)NC(=O)c1c[c]ccc1 + [H], 4.901
C-H: CN(C)C(C#N)NC(=O)c1cc[c]cc1 + [H], 4.901